**Effects of one substituent (calculated, gas phase, 298.15 K, ±0.6 kcal/mol)**

Bond dissociation enthalpy

{"substituent": "bromo", "molecule": "NCCC(N)CBr", "product": "[CH2]CN + N[CH]CBr", "bond_dissociation_enthalpy_kcal_per_mol": 77.2}
{"substituent": "nitro", "molecule": "NCCC(N)C[N+](=O)[O-]", "product": "[CH2]CN + N[CH]C[N+](=O)[O-]", "bond_dissociation_enthalpy_kcal_per_mol": 81.3}
{"substituent": "chloro", "molecule": "NCCC(N)CCl", "product": "[CH2]CN + N[CH]CCl", "bond_dissociation_enthalpy_kcal_per_mol": 81.3}
{"substituent": "formyl", "molecule": "NCCC(N)CC=O", "product": "[CH2]CN + N[CH]CC=O", "bond_dissociation_enthalpy_kcal_per_mol": 82.1}
{"substituent": "isopropyl", "molecule": "CC(C)CC(N)CCN", "product": "CC(C)C[CH]N + [CH2]CN", "bond_dissociation_enthalpy_kcal_per_mol": 82.2}
{"substituent": "amino", "molecule": "NCCC(N)CN", "product": "[CH2]CN + N[CH]CN", "bond_dissociation_enthalpy_kcal_per_mol": 82.3}
{"substituent": "cyclopropyl", "molecule": "NCCC(N)CC1CC1", "product": "[CH2]CN + N[CH]CC1CC1", "bond_dissociation_enthalpy_kcal_per_mol": 82.3}
{"substituent": "hydroxymethyl", "molecule": "NCCC(N)CCO", "product": "[CH2]CN + N[CH]CCO", "bond_dissociation_enthalpy_kcal_per_mol": 82.3}
{"substituent": "benzyl", "molecule": "NCCC(N)CCc1ccccc1", "product": "[CH2]CN + N[CH]CCc1ccccc1", "bond_dissociation_enthalpy_kcal_per_mol": 83.2}
{"substituent": "ethynyl", "molecule": "C#CCC(N)CCN", "product": "C#CC[CH]N + [CH2]CN", "bond_dissociation_enthalpy_kcal_per_mol": 83.7}
{"substituent": "cyano", "molecule": "N#CCC(N)CCN", "product": "N#CC[CH]N + [CH2]CN", "bond_dissociation_enthalpy_kcal_per_mol": 84.5}
{"substituent": "hydroxy", "molecule": "NCCC(N)CO", "product": "[CH2]CN + N[CH]CO", "bond_dissociation_enthalpy_kcal_per_mol": 85.0}

Oxidation of the sulfur atom with hydrogen peroxide with OO

{"substituent": "hydroxymethyl", "molecule": "CC(=O)NCSCCO", "product": "CC(=O)NCS(=O)CCO + O", "reaction_enthalpy_kcal_per_mol": -54.0}
{"substituent": "carbamoyl", "molecule": "CC(=O)NCSCC(N)=O", "product": "CC(=O)NCS(=O)CC(N)=O + O", "reaction_enthalpy_kcal_per_mol": -53.6}
{"substituent": "mercapto", "molecule": "CC(=O)NCSCS", "product": "CC(=O)NCS(=O)CS + O", "reaction_enthalpy_kcal_per_mol": -53.2}
{"substituent": "phenyl", "molecule": "CC(=O)NCSCc1ccccc1", "product": "CC(=O)NCS(=O)Cc1ccccc1 + O", "reaction_enthalpy_kcal_per_mol": -53.1}
{"substituent": "2-furyl", "molecule": "CC(=O)NCSCc1ccco1", "product": "CC(=O)NCS(=O)Cc1ccco1 + O", "reaction_enthalpy_kcal_per_mol": -53.1}
{"substituent": "methoxycarbonyl", "molecule": "COC(=O)CSCNC(C)=O", "product": "COC(=O)CS(=O)CNC(C)=O + O", "reaction_enthalpy_kcal_per_mol": -52.1}
{"substituent": "acetamido", "molecule": "CC(=O)NCSCNC(C)=O", "product": "CC(=O)NCS(=O)CNC(C)=O + O", "reaction_enthalpy_kcal_per_mol": -51.7}
{"substituent": "aminomethyl", "molecule": "CC(=O)NCSCCN", "product": "CC(=O)NCS(=O)CCN + O", "reaction_enthalpy_kcal_per_mol": -51.7}
{"substituent": "tert-butyl", "molecule": "CC(=O)NCSCC(C)(C)C", "product": "CC(=O)NCS(=O)CC(C)(C)C + O", "reaction_enthalpy_kcal_per_mol": -51.5}
{"substituent": "dimethylamino", "molecule": "CC(=O)NCSCN(C)C", "product": "CC(=O)NCS(=O)CN(C)C + O", "reaction_enthalpy_kcal_per_mol": -49.3}
{"substituent": "cyano", "molecule": "CC(=O)NCSCC#N", "product": "CC(=O)NCS(=O)CC#N + O", "reaction_enthalpy_kcal_per_mol": -49.0}
{"substituent": "methoxy", "molecule": "COCSCNC(C)=O", "product": "COCS(=O)CNC(C)=O + O", "reaction_enthalpy_kcal_per_mol": -47.7}

Proton affinity

{"substituent": "nitro", "molecule": "COC(=O)c1nc([N+](=O)[O-])cs1", "product": "COC(=O)c1[nH+]c([N+](=O)[O-])cs1", "proton_affinity_kcal_per_mol": 204.0}
{"substituent": "cyano", "molecule": "COC(=O)c1nc(C#N)cs1", "product": "COC(=O)c1[nH+]c(C#N)cs1", "proton_affinity_kcal_per_mol": 204.5}
{"substituent": "methylsulfonyl", "molecule": "COC(=O)c1nc(S(C)(=O)=O)cs1", "product": "COC(=O)c1[nH+]c(S(C)(=O)=O)cs1", "proton_affinity_kcal_per_mol": 209.9}
{"substituent": "chloro", "molecule": "COC(=O)c1nc(Cl)cs1", "product": "COC(=O)c1[nH+]c(Cl)cs1", "proton_affinity_kcal_per_mol": 212.0}
{"substituent": "bromo", "molecule": "COC(=O)c1nc(Br)cs1", "product": "COC(=O)c1[nH+]c(Br)cs1", "proton_affinity_kcal_per_mol": 213.1}
{"substituent": "carboxy", "molecule": "COC(=O)c1nc(C(=O)O)cs1", "product": "COC(=O)c1[nH+]c(C(=O)O)cs1", "proton_affinity_kcal_per_mol": 214.4}
{"substituent": "acetyl", "molecule": "COC(=O)c1nc(C(C)=O)cs1", "product": "COC(=O)c1[nH+]c(C(C)=O)cs1", "proton_affinity_kcal_per_mol": 216.1}
{"substituent": "H", "molecule": "COC(=O)c1nccs1", "product": "COC(=O)c1[nH+]ccs1", "proton_affinity_kcal_per_mol": 217.6}
{"substituent": "methoxycarbonyl", "molecule": "COC(=O)c1csc(C(=O)OC)n1", "product": "COC(=O)c1csc(C(=O)OC)[nH+]1", "proton_affinity_kcal_per_mol": 218.9}
{"substituent": "methoxy", "molecule": "COC(=O)c1nc(OC)cs1", "product": "COC(=O)c1[nH+]c(OC)cs1", "proton_affinity_kcal_per_mol": 219.5}
{"substituent": "methylthio", "molecule": "COC(=O)c1nc(SC)cs1", "product": "COC(=O)c1[nH+]c(SC)cs1", "proton_affinity_kcal_per_mol": 219.9}
{"substituent": "phenyl", "molecule": "COC(=O)c1nc(-c2ccccc2)cs1", "product": "COC(=O)c1[nH+]c(-c2ccccc2)cs1", "proton_affinity_kcal_per_mol": 222.3}